Computed deprotonation enthalpies (gas phase, 298.15 K, ±2 kJ/mol):

Fc1cc(Cc2ccccc2)[nH]n1

ion formed: atom; deprotonation enthalpy (kJ/mol)
Fc1cc(Cc2ccccc2)[n-]n1: N; 1443

CSc1cc(S)ccn1

CSc1cc([S-])ccn1: S; 1382

CCC1CCCC(C=O)C1

CCC1CCC[C-](C=O)C1: C; 1517

COc1ccc2ccc(C(N)=O)cc2n1

COc1ccc2ccc(C([NH-])=O)cc2n1: N; 1471

CN(C)C1CCC(C#N)CC1

CN(C)C1CC[C-](C#N)CC1: C; 1562

CN(C)COC(=O)NCc1ccccc1

CN(C)COC(=O)[N-]Cc1ccccc1: N; 1483

CSc1nc(C(O)c2scc(N(C)C)c2C=NO)no1

CSc1nc(C(O)c2scc(N(C)C)c2C=N[O-])no1: O; 1429
CSc1nc(C([O-])c2scc(N(C)C)c2C=NO)no1: O; 1483